Computed bond strengths (isolated molecules, 298.15 K, machine-learned potential, ±1.8 kJ/mol):

C=CCCP

bond,radicals formed,bond dissociation enthalpy (kJ/mol)
C-C,allyl radical ([CH2]C=C) + [CH2]P,295
C-P,[CH2]CC=C + [PH2],297
P-H,C=CCC[PH] + hydrogen atom ([H]),342
C-H,C=C[CH]CP + hydrogen atom ([H]),351
C-H,C=CC[CH]P + hydrogen atom ([H]),405
C-C,vinyl radical ([CH]=C) + [CH2]CP,412
C-H,C=[C]CCP + hydrogen atom ([H]),450
C-H,[CH]=CCCP + hydrogen atom ([H]),465

C=CCPC

bond,radicals formed,bond dissociation enthalpy (kJ/mol)
C-P,allyl radical ([CH2]C=C) + C[PH],244
C-P,C=CC[PH] + methyl radical ([CH3]),309
P-H,C=CC[P]C + hydrogen atom ([H]),338
C-H,C=C[CH]PC + hydrogen atom ([H]),356
C-C,vinyl radical ([CH]=C) + [CH2]PC,405
C-H,[CH2]PCC=C + hydrogen atom ([H]),410
C-H,C=[C]CPC + hydrogen atom ([H]),452
C-H,[CH]=CCPC + hydrogen atom ([H]),466

C=CCPC(C)C

bond,radicals formed,bond dissociation enthalpy (kJ/mol)
C-P,allyl radical ([CH2]C=C) + CC(C)[PH],246
C-P,C=CC[PH] + isopropyl radical (C[CH]C),294
P-H,C=CC[P]C(C)C + hydrogen atom ([H]),342
C-C,C=CCP[CH]C + methyl radical ([CH3]),355
C-H,C=C[CH]PC(C)C + hydrogen atom ([H]),356
C-H,C=CCP[C](C)C + hydrogen atom ([H]),393
C-C,vinyl radical ([CH]=C) + [CH2]PC(C)C,405
C-H,[CH2]C(C)PCC=C + hydrogen atom ([H]),419
C-H,C=[C]CPC(C)C + hydrogen atom ([H]),452
C-H,[CH]=CCPC(C)C + hydrogen atom ([H]),465

C=CCPC=O

bond,radicals formed,bond dissociation enthalpy (kJ/mol)
C-P,allyl radical ([CH2]C=C) + O=C[PH],248
C-P,C=CC[PH] + formyl radical ([CH]=O),267
P-H,C=CC[P]C=O + hydrogen atom ([H]),336
C-H,C=CCP[C]=O + hydrogen atom ([H]),348
C-H,C=C[CH]PC=O + hydrogen atom ([H]),359
C-C,vinyl radical ([CH]=C) + [CH2]PC=O,407
C-H,C=[C]CPC=O + hydrogen atom ([H]),453
C-H,[CH]=CCPC=O + hydrogen atom ([H]),466

C=CCPCCl

bond,radicals formed,bond dissociation enthalpy (kJ/mol)
C-P,allyl radical ([CH2]C=C) + [PH]CCl,253
C-P,C=CC[PH] + [CH2]Cl,297
C-Cl,[CH2]PCC=C + chlorine atom ([Cl]),334
P-H,C=CC[P]CCl + hydrogen atom ([H]),340
C-H,C=C[CH]PCCl + hydrogen atom ([H]),360
C-H,C=CCP[CH]Cl + hydrogen atom ([H]),398
C-C,vinyl radical ([CH]=C) + [CH2]PCCl,411
C-H,C=[C]CPCCl + hydrogen atom ([H]),453
C-H,[CH]=CCPCCl + hydrogen atom ([H]),468

C=CCPCO

bond,radicals formed,bond dissociation enthalpy (kJ/mol)
C-P,allyl radical ([CH2]C=C) + OC[PH],249
C-P,C=CC[PH] + [CH2]O,284
P-H,C=CC[P]CO + hydrogen atom ([H]),342
C-H,C=C[CH]PCO + hydrogen atom ([H]),354
C-O,[CH2]PCC=C + hydroxyl radical ([OH]),368
C-H,C=CCP[CH]O + hydrogen atom ([H]),384
C-C,vinyl radical ([CH]=C) + [CH2]PCO,402
O-H,C=CCPC[O] + hydrogen atom ([H]),409
C-H,C=[C]CPCO + hydrogen atom ([H]),452
C-H,[CH]=CCPCO + hydrogen atom ([H]),466